**Computed bond dissociation enthalpy by substituent (gas phase, 298.15 K, from a machine-learned potential, ±0.6 kcal/mol)**

| substituent | molecule | product | bond dissociation enthalpy (kcal/mol) |
| --- | --- | --- | --- |
| acetoxy | CC(=O)Oc1ccc(C(F)(F)F)s1 | CC(=O)Oc1c[c]c(C(F)(F)F)s1 + [H] | 116.7 |
| aminomethyl | NCc1ccc(C(F)(F)F)s1 | NCc1c[c]c(C(F)(F)F)s1 + [H] | 116.7 |
| dimethylamino | CN(C)c1ccc(C(F)(F)F)s1 | CN(C)c1c[c]c(C(F)(F)F)s1 + [H] | 116.3 |
| methoxycarbonyl | COC(=O)c1ccc(C(F)(F)F)s1 | COC(=O)c1c[c]c(C(F)(F)F)s1 + [H] | 117.4 |
| bromo | FC(F)(F)c1ccc(Br)s1 | FC(F)(F)c1[c]cc(Br)s1 + [H] | 116.9 |
| cyclopropyl | FC(F)(F)c1ccc(C2CC2)s1 | FC(F)(F)c1[c]cc(C2CC2)s1 + [H] | 116.7 |
| fluoro | Fc1ccc(C(F)(F)F)s1 | Fc1c[c]c(C(F)(F)F)s1 + [H] | 117.1 |
| chloro | FC(F)(F)c1ccc(Cl)s1 | FC(F)(F)c1[c]cc(Cl)s1 + [H] | 117.0 |
| amino | Nc1ccc(C(F)(F)F)s1 | Nc1c[c]c(C(F)(F)F)s1 + [H] | 116.5 |
| cyano | N#Cc1ccc(C(F)(F)F)s1 | N#Cc1c[c]c(C(F)(F)F)s1 + [H] | 117.8 |
| methoxy | COc1ccc(C(F)(F)F)s1 | COc1c[c]c(C(F)(F)F)s1 + [H] | 116.5 |
| ethynyl | C#Cc1ccc(C(F)(F)F)s1 | C#Cc1c[c]c(C(F)(F)F)s1 + [H] | 117.3 |